**Computed effects of one substituent (gas phase, 298.15 K, machine-learned potential, ±0.5 kcal/mol)**

Bond dissociation enthalpy

| substituent | molecule | product | bond dissociation enthalpy (kcal/mol) |
| --- | --- | --- | --- |
| carbamoyl | NC(=O)c1ccc(N)[nH]1 | NC(=O)c1[c]cc(N)[nH]1 + [H] | 118.4 |
| tert-butyl | CC(C)(C)c1ccc(N)[nH]1 | CC(C)(C)c1[c]cc(N)[nH]1 + [H] | 118.4 |
| isopropyl | CC(C)c1ccc(N)[nH]1 | CC(C)c1[c]cc(N)[nH]1 + [H] | 118.5 |
| phenyl | Nc1ccc(-c2ccccc2)[nH]1 | Nc1c[c]c(-c2ccccc2)[nH]1 + [H] | 118.7 |
| ethyl | CCc1ccc(N)[nH]1 | CCc1[c]cc(N)[nH]1 + [H] | 118.8 |
| methyl | Cc1ccc(N)[nH]1 | Cc1[c]cc(N)[nH]1 + [H] | 118.8 |
| cyclopropyl | Nc1ccc(C2CC2)[nH]1 | Nc1c[c]c(C2CC2)[nH]1 + [H] | 118.8 |
| aminomethyl | NCc1ccc(N)[nH]1 | NCc1[c]cc(N)[nH]1 + [H] | 118.8 |
| H | Nc1ccc[nH]1 | Nc1c[c]c[nH]1 + [H] | 118.8 |
| benzyl | Nc1ccc(Cc2ccccc2)[nH]1 | Nc1c[c]c(Cc2ccccc2)[nH]1 + [H] | 118.9 |
| hydroxymethyl | Nc1ccc(CO)[nH]1 | Nc1c[c]c(CO)[nH]1 + [H] | 118.9 |
| amino | Nc1ccc(N)[nH]1 | Nc1[c]cc(N)[nH]1 + [H] | 118.9 |
| dimethylamino | CN(C)c1ccc(N)[nH]1 | CN(C)c1[c]cc(N)[nH]1 + [H] | 118.9 |
| acetyl | CC(=O)c1ccc(N)[nH]1 | CC(=O)c1[c]cc(N)[nH]1 + [H] | 119.0 |
| vinyl | C=Cc1ccc(N)[nH]1 | C=Cc1[c]cc(N)[nH]1 + [H] | 119.1 |
| methylthio | CSc1ccc(N)[nH]1 | CSc1[c]cc(N)[nH]1 + [H] | 119.3 |
| acetamido | CC(=O)Nc1ccc(N)[nH]1 | CC(=O)Nc1[c]cc(N)[nH]1 + [H] | 119.5 |
| mercapto | Nc1ccc(S)[nH]1 | Nc1c[c]c(S)[nH]1 + [H] | 119.5 |
| formyl | Nc1ccc(C=O)[nH]1 | Nc1c[c]c(C=O)[nH]1 + [H] | 119.5 |
| ethynyl | C#Cc1ccc(N)[nH]1 | C#Cc1[c]cc(N)[nH]1 + [H] | 119.7 |
| methoxy | COc1ccc(N)[nH]1 | COc1[c]cc(N)[nH]1 + [H] | 119.7 |
| hydroxy | Nc1ccc(O)[nH]1 | Nc1c[c]c(O)[nH]1 + [H] | 119.8 |
| methoxycarbonyl | COC(=O)c1ccc(N)[nH]1 | COC(=O)c1[c]cc(N)[nH]1 + [H] | 119.9 |
| trifluoromethyl | Nc1ccc(C(F)(F)F)[nH]1 | Nc1c[c]c(C(F)(F)F)[nH]1 + [H] | 119.9 |
| carboxy | Nc1ccc(C(=O)O)[nH]1 | Nc1c[c]c(C(=O)O)[nH]1 + [H] | 120.0 |
| bromo | Nc1ccc(Br)[nH]1 | Nc1c[c]c(Br)[nH]1 + [H] | 120.1 |
| cyano | N#Cc1ccc(N)[nH]1 | N#Cc1[c]cc(N)[nH]1 + [H] | 120.2 |
| chloro | Nc1ccc(Cl)[nH]1 | Nc1c[c]c(Cl)[nH]1 + [H] | 120.3 |
| methylsulfonyl | CS(=O)(=O)c1ccc(N)[nH]1 | CS(=O)(=O)c1[c]cc(N)[nH]1 + [H] | 120.3 |
| acetoxy | CC(=O)Oc1ccc(N)[nH]1 | CC(=O)Oc1[c]cc(N)[nH]1 + [H] | 120.4 |
| fluoro | Nc1ccc(F)[nH]1 | Nc1c[c]c(F)[nH]1 + [H] | 120.8 |
| nitro | Nc1ccc([N+](=O)[O-])[nH]1 | Nc1c[c]c([N+](=O)[O-])[nH]1 + [H] | 121.4 |

Deprotonation enthalpy

| substituent | molecule | product | deprotonation enthalpy (kcal/mol) |
| --- | --- | --- | --- |
| nitro | O=C1CC([N+](=O)[O-])C(=O)O1 | O=C1C[C-]([N+](=O)[O-])C(=O)O1 | 316.8 |
| carboxy | O=C1CC(C(=O)O)C(=O)O1 | O=C1C[C-](C(=O)O)C(=O)O1 | 317.4 |
| 4-cyanophenyl | N#Cc1ccc(C2CC(=O)OC2=O)cc1 | N#Cc1ccc([C-]2CC(=O)OC2=O)cc1 | 319.5 |
| formyl | O=CC1CC(=O)OC1=O | O=C[C-]1CC(=O)OC1=O | 320.1 |
| acetyl | CC(=O)C1CC(=O)OC1=O | CC(=O)[C-]1CC(=O)OC1=O | 323.7 |
| methoxycarbonyl | COC(=O)C1CC(=O)OC1=O | COC(=O)[C-]1CC(=O)OC1=O | 327.8 |
| 2-thienyl | O=C1CC(c2cccs2)C(=O)O1 | O=C1C[C-](c2cccs2)C(=O)O1 | 331.0 |
| dihydroxyboryl | O=C1CC(B(O)O)C(=O)O1 | O=C1C[C-](B(O)O)C(=O)O1 | 331.0 |
| trifluoromethyl | O=C1CC(C(F)(F)F)C(=O)O1 | O=C1C[C-](C(F)(F)F)C(=O)O1 | 331.5 |
| ethynyl | C#CC1CC(=O)OC1=O | C#C[C-]1CC(=O)OC1=O | 332.1 |
| phenyl | O=C1CC(c2ccccc2)C(=O)O1 | O=C1C[C-](c2ccccc2)C(=O)O1 | 332.4 |
| 2-furyl | O=C1CC(c2ccco2)C(=O)O1 | O=C1C[C-](c2ccco2)C(=O)O1 | 333.6 |
| difluoromethyl | O=C1CC(C(F)F)C(=O)O1 | O=C1C[C-](C(F)F)C(=O)O1 | 333.8 |
| vinyl | C=CC1CC(=O)OC1=O | C=C[C-]1CC(=O)OC1=O | 334.1 |
| carboxymethyl | O=C(O)CC1CC(=O)OC1=O | O=C(O)C[C-]1CC(=O)OC1=O | 334.3 |
| 4-methoxyphenyl | COc1ccc(C2CC(=O)OC2=O)cc1 | COc1ccc([C-]2CC(=O)OC2=O)cc1 | 334.8 |
| isopropenyl | C=C(C)C1CC(=O)OC1=O | C=C(C)[C-]1CC(=O)OC1=O | 335.1 |
| propynyl | CC#CC1CC(=O)OC1=O | CC#C[C-]1CC(=O)OC1=O | 336.2 |
| silyl | O=C1CC([SiH3])C(=O)O1 | O=C1C[C-]([SiH3])C(=O)O1 | 337.2 |
| mercapto | O=C1CC(S)C(=O)O1 | O=C1C[C-](S)C(=O)O1 | 338.5 |
| acetamido | CC(=O)NC1CC(=O)OC1=O | CC(=O)N[C-]1CC(=O)OC1=O | 339.4 |
| fluoromethyl | O=C1CC(CF)C(=O)O1 | O=C1C[C-](CF)C(=O)O1 | 339.7 |
| bromo | O=C1CC(Br)C(=O)O1 | O=C1C[C-](Br)C(=O)O1 | 340.0 |
| chloro | O=C1CC(Cl)C(=O)O1 | O=C1C[C-](Cl)C(=O)O1 | 340.2 |
| dimethylphosphino | CP(C)C1CC(=O)OC1=O | CP(C)[C-]1CC(=O)OC1=O | 340.5 |
| trimethylsilyl | C[Si](C)(C)C1CC(=O)OC1=O | C[Si](C)(C)[C-]1CC(=O)OC1=O | 342.2 |
| phenoxy | O=C1CC(Oc2ccccc2)C(=O)O1 | O=C1C[C-](Oc2ccccc2)C(=O)O1 | 343.4 |
| hydroxymethyl | O=C1CC(CO)C(=O)O1 | O=C1C[C-](CO)C(=O)O1 | 343.5 |
| propargyl | C#CCC1CC(=O)OC1=O | C#CC[C-]1CC(=O)OC1=O | 346.2 |
| benzyl | O=C1CC(Cc2ccccc2)C(=O)O1 | O=C1C[C-](Cc2ccccc2)C(=O)O1 | 346.4 |
| cyclopropyl | O=C1CC(C2CC2)C(=O)O1 | O=C1C[C-](C2CC2)C(=O)O1 | 347.6 |
| cyclobutyl | O=C1CC(C2CCC2)C(=O)O1 | O=C1C[C-](C2CCC2)C(=O)O1 | 347.8 |
| 2-oxopropyl | CC(=O)CC1CC(=O)OC1=O | CC(=O)C[C-]1CC(=O)OC1=O | 348.0 |
| fluoro | O=C1CC(F)C(=O)O1 | O=C1C[C-](F)C(=O)O1 | 348.4 |
| tert-butyl | CC(C)(C)C1CC(=O)OC1=O | CC(C)(C)[C-]1CC(=O)OC1=O | 349.4 |
| isopropyl | CC(C)C1CC(=O)OC1=O | CC(C)[C-]1CC(=O)OC1=O | 349.9 |
| amino | NC1CC(=O)OC1=O | N[C-]1CC(=O)OC1=O | 350.0 |
| ethyl | CCC1CC(=O)OC1=O | CC[C-]1CC(=O)OC1=O | 350.0 |
| methyl | CC1CC(=O)OC1=O | C[C-]1CC(=O)OC1=O | 350.4 |
| methoxy | COC1CC(=O)OC1=O | CO[C-]1CC(=O)OC1=O | 350.9 |

Loss of hydrogen from the alcohol

| substituent | molecule | product | reaction enthalpy (kcal/mol) |
| --- | --- | --- | --- |
| isopropyl | CC(C)CC(O)CC(F)(F)F | CC(C)CC(=O)CC(F)(F)F + [H][H] | 15.9 |
| tert-butyl | CC(C)(C)CC(O)CC(F)(F)F | CC(C)(C)CC(=O)CC(F)(F)F + [H][H] | 16.0 |
| methyl | CCC(O)CC(F)(F)F | CCC(=O)CC(F)(F)F + [H][H] | 16.8 |
| ethyl | CCCC(O)CC(F)(F)F | CCCC(=O)CC(F)(F)F + [H][H] | 17.0 |
| H | CC(O)CC(F)(F)F | CC(=O)CC(F)(F)F + [H][H] | 17.1 |
| aminomethyl | NCCC(O)CC(F)(F)F | NCCC(=O)CC(F)(F)F + [H][H] | 17.5 |
| benzyl | OC(CCc1ccccc1)CC(F)(F)F | O=C(CCc1ccccc1)CC(F)(F)F + [H][H] | 17.5 |
| methylthio | CSCC(O)CC(F)(F)F | CSCC(=O)CC(F)(F)F + [H][H] | 17.7 |
| phenyl | OC(Cc1ccccc1)CC(F)(F)F | O=C(Cc1ccccc1)CC(F)(F)F + [H][H] | 17.7 |
| cyclopropyl | OC(CC1CC1)CC(F)(F)F | O=C(CC1CC1)CC(F)(F)F + [H][H] | 17.8 |
| vinyl | C=CCC(O)CC(F)(F)F | C=CCC(=O)CC(F)(F)F + [H][H] | 18.1 |
| mercapto | OC(CS)CC(F)(F)F | O=C(CS)CC(F)(F)F + [H][H] | 18.7 |
| amino | NCC(O)CC(F)(F)F | NCC(=O)CC(F)(F)F + [H][H] | 18.8 |
| acetoxy | CC(=O)OCC(O)CC(F)(F)F | CC(=O)OCC(=O)CC(F)(F)F + [H][H] | 18.8 |
| acetyl | CC(=O)CC(O)CC(F)(F)F | CC(=O)CC(=O)CC(F)(F)F + [H][H] | 19.2 |
| dimethylamino | CN(C)CC(O)CC(F)(F)F | CN(C)CC(=O)CC(F)(F)F + [H][H] | 19.2 |
| ethynyl | C#CCC(O)CC(F)(F)F | C#CCC(=O)CC(F)(F)F + [H][H] | 19.4 |
| formyl | O=CCC(O)CC(F)(F)F | O=CCC(=O)CC(F)(F)F + [H][H] | 19.5 |
| methylsulfonyl | CS(=O)(=O)CC(O)CC(F)(F)F | CS(=O)(=O)CC(=O)CC(F)(F)F + [H][H] | 19.6 |
| methoxycarbonyl | COC(=O)CC(O)CC(F)(F)F | COC(=O)CC(=O)CC(F)(F)F + [H][H] | 19.7 |
| methoxy | COCC(O)CC(F)(F)F | COCC(=O)CC(F)(F)F + [H][H] | 19.7 |
| trifluoromethyl | OC(CC(F)(F)F)CC(F)(F)F | O=C(CC(F)(F)F)CC(F)(F)F + [H][H] | 19.8 |
| carboxy | O=C(O)CC(O)CC(F)(F)F | O=C(O)CC(=O)CC(F)(F)F + [H][H] | 19.9 |
| fluoro | OC(CF)CC(F)(F)F | O=C(CF)CC(F)(F)F + [H][H] | 19.9 |
| bromo | OC(CBr)CC(F)(F)F | O=C(CBr)CC(F)(F)F + [H][H] | 20.1 |
| acetamido | CC(=O)NCC(O)CC(F)(F)F | CC(=O)NCC(=O)CC(F)(F)F + [H][H] | 20.3 |
| carbamoyl | NC(=O)CC(O)CC(F)(F)F | NC(=O)CC(=O)CC(F)(F)F + [H][H] | 20.3 |
| cyano | N#CCC(O)CC(F)(F)F | N#CCC(=O)CC(F)(F)F + [H][H] | 20.3 |
| chloro | OC(CCl)CC(F)(F)F | O=C(CCl)CC(F)(F)F + [H][H] | 20.6 |
| nitro | O=[N+]([O-])CC(O)CC(F)(F)F | O=C(C[N+](=O)[O-])CC(F)(F)F + [H][H] | 22.1 |